Relaxed molecules, calculated positions (Å). Atoms in the order of the SMILES, hydrogens last

## C=CCCC(=O)NO

Bonds of each atom but hydrogen, with their lengths:
C1: C2 1.333, H9 1.082, H10 1.080
C2: C1 1.333, C3 1.498, H11 1.085
C3: C2 1.498, C4 1.532, H12 1.089, H13 1.091
C4: C3 1.532, C5 1.505, H14 1.090, H15 1.092
C5: C4 1.505, O6 1.222, N7 1.361
O6: C5 1.222
N7: C5 1.361, O8 1.394, H16 1.007
O8: N7 1.394, H17 0.976

Double bonds: C1=C2, C5=O6

Angles: C1–C2–C3 124°, C2–C3–C4 111°, C3–C4–C5 110°, C4–C5–O6 124°, C4–C5–N7 116°, O6–C5–N7 120°, C5–N7–O8 115°

atom	x (Å)	y (Å)	z (Å)
C1	-1.660	1.481	0.349
C2	-0.333	1.594	0.402
C3	0.583	1.222	-0.723
C4	1.339	-0.076	-0.422
C5	0.376	-1.231	-0.371
O6	-0.336	-1.567	-1.306
N7	0.356	-1.941	0.790
O8	-0.675	-2.875	0.884
H9	-2.152	1.130	-0.548
H10	-2.282	1.735	1.195
H11	0.134	1.941	1.318
H12	0.010	1.084	-1.639
H13	1.309	2.017	-0.898
H14	2.059	-0.287	-1.213
H15	1.891	0.002	0.517
H16	0.476	-1.447	1.659
H17	-1.091	-2.781	0.006

## N#Cc1ccc(/C=C/C=O)cc1

Bonds of each atom but hydrogen, with their lengths:
N1: C2 1.159
C2: N1 1.159, C3 1.433
C3: C2 1.433, C4 1.399, C12 1.394
C4: C3 1.399, C5 1.382, H13 1.080
C5: C4 1.382, C6 1.400, H14 1.081
C6: C5 1.400, C7 1.462, C11 1.398
C7: C6 1.462, C8 1.342, H15 1.087
C8: C7 1.342, C9 1.465, H16 1.082
C9: C8 1.465, O10 1.212, H17 1.106
O10: C9 1.212
C11: C6 1.398, C12 1.387, H18 1.082
C12: C3 1.394, C11 1.387, H19 1.079

Double bonds: C7=C8, C9=O10
Triple bond: N1#C2
Aromatic bonds: C3:C4, C3:C12, C4:C5, C5:C6, C6:C11, C11:C12

Angles: N1–C2–C3 180°, C2–C3–C4 120°, C2–C3–C12 120°, C4–C3–C12 120°, C3–C4–C5 120°, C4–C5–C6 121°, C5–C6–C7 123°, C5–C6–C11 119°, C7–C6–C11 119°, C6–C7–C8 127°, C7–C8–C9 120°, C8–C9–O10 124°, C6–C11–C12 121°, C3–C12–C11 119°

atom	x (Å)	y (Å)	z (Å)
N1	3.585	-3.030	-2.235
C2	2.767	-2.346	-1.781
C3	1.755	-1.500	-1.220
C4	1.704	-1.297	0.163
C5	0.729	-0.480	0.703
C6	-0.213	0.150	-0.119
C7	-1.261	1.022	0.410
C8	-1.473	1.342	1.696
C9	-2.578	2.234	2.054
O10	-2.834	2.572	3.189
C11	-0.150	-0.065	-1.499
C12	0.824	-0.882	-2.053
H13	2.430	-1.780	0.800
H14	0.701	-0.332	1.773
H15	-1.933	1.448	-0.330
H16	-0.863	0.974	2.510
H17	-3.186	2.595	1.204
H18	-0.873	0.416	-2.144
H19	0.867	-1.042	-3.119

## C[S@](=O)[C@H](CC=O)Cc1ccc(C#N)cc1

Bonds of each atom but hydrogen, with their lengths:
C1: S2 1.795, H17 1.087, H18 1.089, H19 1.087
S2: C1 1.795, O3 1.487, C4 1.852
O3: S2 1.487
C4: S2 1.852, C5 1.519, C8 1.528, H20 1.090
C5: C4 1.519, C6 1.506, H21 1.094, H22 1.095
C6: C5 1.506, O7 1.208, H23 1.103
O7: C6 1.208
C8: C4 1.528, C9 1.506, H24 1.091, H25 1.093
C9: C8 1.506, C10 1.394, C16 1.398
C10: C9 1.394, C11 1.389, H26 1.080
C11: C10 1.389, C12 1.396, H27 1.080
C12: C11 1.396, C13 1.435, C15 1.396
C13: C12 1.435, N14 1.158
N14: C13 1.158
C15: C12 1.396, C16 1.385, H28 1.081
C16: C9 1.398, C15 1.385, H29 1.082

Double bonds: S2=O3, C6=O7
Triple bond: C13#N14
Aromatic bonds: C9:C10, C9:C16, C10:C11, C11:C12, C12:C15, C15:C16

Angles: C1–S2–O3 108°, C1–S2–C4 98°, O3–S2–C4 107°, S2–C4–C5 107°, S2–C4–C8 110°, C5–C4–C8 112°, C4–C5–C6 113°, C5–C6–O7 124°, C4–C8–C9 114°, C8–C9–C10 121°, C8–C9–C16 120°, C10–C9–C16 119°, C9–C10–C11 121°, C10–C11–C12 120°, C11–C12–C13 120°, C11–C12–C15 120°, C13–C12–C15 120°, C12–C13–N14 180°, C12–C15–C16 120°, C9–C16–C15 121°

atom	x (Å)	y (Å)	z (Å)
C1	1.904	1.295	-0.313
S2	1.395	1.253	1.408
O3	1.816	-0.052	1.982
C4	-0.433	1.147	1.131
C5	-1.087	1.976	2.223
C6	-0.869	3.454	2.034
O7	-0.297	3.928	1.081
C8	-0.892	-0.310	1.160
C9	-0.523	-1.088	-0.075
C10	0.486	-2.049	-0.046
C11	0.837	-2.742	-1.197
C12	0.177	-2.472	-2.397
C13	0.543	-3.178	-3.592
N14	0.838	-3.742	-4.559
C15	-0.839	-1.516	-2.438
C16	-1.183	-0.836	-1.281
H17	1.534	0.420	-0.842
H18	1.524	2.218	-0.749
H19	2.991	1.303	-0.309
H20	-0.631	1.605	0.162
H21	-2.168	1.809	2.249
H22	-0.718	1.696	3.215
H23	-1.281	4.107	2.822
H24	-0.468	-0.795	2.040
H25	-1.980	-0.308	1.268
H26	1.019	-2.224	0.877
H27	1.622	-3.484	-1.174
H28	-1.350	-1.316	-3.369
H29	-1.973	-0.097	-1.314

## CC(=O)CCSSCC1CC1

Bonds of each atom but hydrogen, with their lengths:
C1: C2 1.504, H12 1.085, H13 1.091, H14 1.090
C2: C1 1.504, O3 1.213, C4 1.518
O3: C2 1.213
C4: C2 1.518, C5 1.517, H15 1.094, H16 1.090
C5: C4 1.517, S6 1.821, H17 1.090, H18 1.088
S6: C5 1.821, S7 2.030
S7: S6 2.030, C8 1.820
C8: S7 1.820, C9 1.497, H19 1.090, H20 1.094
C9: C8 1.497, C10 1.499, C11 1.503, H21 1.081
C10: C9 1.499, C11 1.507, H22 1.079, H23 1.079
C11: C9 1.503, C10 1.507, H24 1.080, H25 1.081

Double bond: C2=O3

Angles: C1–C2–O3 122°, C1–C2–C4 116°, O3–C2–C4 122°, C2–C4–C5 113°, C4–C5–S6 114°, C5–S6–S7 104°, S6–S7–C8 103°, S7–C8–C9 114°, C8–C9–C10 119°, C8–C9–C11 119°, C10–C9–C11 60°, C9–C10–C11 60°, C9–C11–C10 60°

atom	x (Å)	y (Å)	z (Å)
C1	-2.571	-0.407	2.310
C2	-1.791	-1.180	1.283
O3	-0.698	-1.650	1.519
C4	-2.481	-1.406	-0.050
C5	-1.511	-1.634	-1.194
S6	-0.952	-0.102	-2.005
S7	-0.543	1.159	-0.467
C8	1.114	0.638	0.078
C9	2.179	0.840	-0.954
C10	2.796	2.197	-1.110
C11	3.590	1.075	-0.493
H12	-2.046	-0.407	3.259
H13	-3.563	-0.845	2.431
H14	-2.706	0.615	1.956
H15	-3.094	-2.301	0.090
H16	-3.163	-0.583	-0.265
H17	-1.983	-2.188	-2.006
H18	-0.650	-2.199	-0.842
H19	1.047	-0.395	0.418
H20	1.307	1.264	0.954
H21	2.054	0.257	-1.856
H22	3.066	2.523	-2.102
H23	2.441	2.978	-0.455
H24	4.394	0.641	-1.068
H25	3.763	1.113	0.573

## CC(=O)N[C@H]1C=C1CC#N

Bonds of each atom but hydrogen, with their lengths:
C1: C2 1.509, H11 1.088, H12 1.087, H13 1.088
C2: C1 1.509, O3 1.219, N4 1.358
O3: C2 1.219
N4: C2 1.358, C5 1.443, H14 1.004
C5: N4 1.443, C6 1.500, C7 1.482, H15 1.086
C6: C5 1.500, C7 1.294, H16 1.072
C7: C5 1.482, C6 1.294, C8 1.478
C8: C7 1.478, C9 1.464, H17 1.089, H18 1.092
C9: C8 1.464, N10 1.154
N10: C9 1.154

Double bonds: C2=O3, C6=C7
Triple bond: C9#N10

Angles: C1–C2–O3 122°, C1–C2–N4 116°, O3–C2–N4 123°, C2–N4–C5 123°, N4–C5–C6 120°, N4–C5–C7 120°, C6–C5–C7 51°, C5–C6–C7 64°, C5–C7–C6 65°, C5–C7–C8 143°, C6–C7–C8 151°, C7–C8–C9 112°, C8–C9–N10 179°

atom	x (Å)	y (Å)	z (Å)
C1	-0.976	2.373	1.658
C2	-0.569	1.396	0.583
O3	-1.378	0.952	-0.214
N4	0.743	1.044	0.575
C5	1.316	0.147	-0.399
C6	1.670	-1.259	-0.013
C7	0.612	-1.111	-0.744
C8	-0.548	-1.661	-1.477
C9	-0.595	-3.122	-1.401
N10	-0.619	-4.274	-1.330
H11	-1.426	3.240	1.179
H12	-0.149	2.696	2.286
H13	-1.737	1.905	2.279
H14	1.355	1.474	1.245
H15	1.896	0.667	-1.156
H16	2.361	-1.882	0.520
H17	-1.458	-1.226	-1.067
H18	-0.500	-1.356	-2.524

## CC#C[C@H]1C(=O)NC(=O)[C@@H]1[C@H]1CO1

Bonds of each atom but hydrogen, with their lengths:
C1: C2 1.459, H14 1.088, H15 1.089, H16 1.087
C2: C1 1.459, C3 1.206
C3: C2 1.206, C4 1.454
C4: C3 1.454, C5 1.532, C10 1.537, H17 1.094
C5: C4 1.532, O6 1.199, N7 1.385
O6: C5 1.199
N7: C5 1.385, C8 1.381, H18 1.007
C8: N7 1.381, O9 1.204, C10 1.524
O9: C8 1.204
C10: C4 1.537, C8 1.524, C11 1.505, H19 1.093
C11: C10 1.505, C12 1.458, O13 1.427, H20 1.082
C12: C11 1.458, O13 1.435, H21 1.082, H22 1.083
O13: C11 1.427, C12 1.435

Double bonds: C5=O6, C8=O9
Triple bond: C2#C3

Angles: C1–C2–C3 179°, C2–C3–C4 179°, C3–C4–C5 113°, C3–C4–C10 115°, C5–C4–C10 104°, C4–C5–O6 128°, C4–C5–N7 107°, O6–C5–N7 125°, C5–N7–C8 115°, N7–C8–O9 126°, N7–C8–C10 107°, O9–C8–C10 127°, C4–C10–C8 105°, C4–C10–C11 116°, C8–C10–C11 111°, C10–C11–C12 122°, C10–C11–O13 116°, C12–C11–O13 60°, C11–C12–O13 59°, C11–O13–C12 61°

atom	x (Å)	y (Å)	z (Å)
C1	3.772	-0.768	0.473
C2	2.363	-0.648	0.112
C3	1.201	-0.566	-0.199
C4	-0.209	-0.459	-0.538
C5	-0.879	-1.820	-0.754
O6	-0.453	-2.759	-1.366
N7	-2.117	-1.760	-0.135
C8	-2.353	-0.603	0.581
O9	-3.371	-0.333	1.164
C10	-1.082	0.235	0.519
C11	-1.400	1.681	0.249
C12	-0.452	2.557	-0.430
O13	-1.596	2.032	-1.120
H14	4.342	0.074	0.086
H15	3.890	-0.795	1.555
H16	4.191	-1.683	0.061
H17	-0.332	0.071	-1.487
H18	-2.789	-2.507	-0.198
H19	-0.614	0.159	1.504
H20	-2.125	2.114	0.926
H21	-0.486	3.623	-0.245
H22	0.500	2.157	-0.756

## CC(C)(C)/C=C(/O)CC1CC1

Bonds of each atom but hydrogen, with their lengths:
C1: C2 1.531, H12 1.091, H13 1.090, H14 1.090
C2: C1 1.531, C3 1.532, C4 1.531, C5 1.519
C3: C2 1.532, H15 1.090, H16 1.090, H17 1.091
C4: C2 1.531, H18 1.091, H19 1.092, H20 1.088
C5: C2 1.519, C6 1.339, H21 1.089
C6: C5 1.339, O7 1.375, C8 1.496
O7: C6 1.375, H22 0.961
C8: C6 1.496, C9 1.511, H23 1.087, H24 1.094
C9: C8 1.511, C10 1.502, C11 1.499, H25 1.081
C10: C9 1.502, C11 1.505, H26 1.080, H27 1.079
C11: C9 1.499, C10 1.505, H28 1.079, H29 1.079

Double bond: C5=C6

Angles: C1–C2–C3 108°, C1–C2–C4 108°, C1–C2–C5 107°, C3–C2–C4 110°, C3–C2–C5 111°, C4–C2–C5 112°, C2–C5–C6 129°, C5–C6–O7 122°, C5–C6–C8 129°, O7–C6–C8 110°, C6–C8–C9 113°, C8–C9–C10 119°, C8–C9–C11 120°, C10–C9–C11 60°, C9–C10–C11 60°, C9–C11–C10 60°

atom	x (Å)	y (Å)	z (Å)
C1	1.648	-2.007	-2.007
C2	0.605	-1.045	-1.433
C3	-0.693	-1.222	-2.227
C4	1.135	0.380	-1.612
C5	0.411	-1.410	0.029
C6	-0.295	-0.774	0.972
O7	-0.363	-1.240	2.264
C8	-1.088	0.488	0.849
C9	-0.397	1.676	1.478
C10	-1.229	2.833	1.953
C11	-0.552	1.929	2.947
H12	1.316	-3.042	-1.912
H13	2.599	-1.904	-1.484
H14	1.817	-1.800	-3.064
H15	-1.481	-0.560	-1.868
H16	-1.054	-2.247	-2.145
H17	-0.522	-1.002	-3.282
H18	2.061	0.516	-1.052
H19	1.343	0.569	-2.667
H20	0.424	1.132	-1.275
H21	0.911	-2.324	0.345
H22	0.193	-2.021	2.335
H23	-1.308	0.693	-0.196
H24	-2.044	0.329	1.356
H25	0.564	1.920	1.047
H26	-2.301	2.749	1.847
H27	-0.837	3.830	1.822
H28	-1.165	1.235	3.500
H29	0.297	2.318	3.487

## c1csc(N2C[C@H]2C2CCC2)c1

Bonds of each atom but hydrogen, with their lengths:
C1: C2 1.363, C12 1.426, H13 1.078
C2: C1 1.363, S3 1.720, H14 1.076
S3: C2 1.720, C4 1.728
C4: S3 1.728, N5 1.401, C12 1.367
N5: C4 1.401, C6 1.463, C7 1.468
C6: N5 1.463, C7 1.483, H15 1.082, H16 1.082
C7: N5 1.468, C6 1.483, C8 1.500, H17 1.086
C8: C7 1.500, C9 1.549, C11 1.552, H18 1.090
C9: C8 1.549, C10 1.544, H19 1.088, H20 1.089
C10: C9 1.544, C11 1.546, H21 1.088, H22 1.087
C11: C8 1.552, C10 1.546, H23 1.089, H24 1.088
C12: C1 1.426, C4 1.367, H25 1.079

Aromatic bonds: C1:C2, C1:C12, C2:S3, S3:C4, C4:C12

Angles: C2–C1–C12 113°, C1–C2–S3 112°, C2–S3–C4 92°, S3–C4–N5 119°, S3–C4–C12 112°, N5–C4–C12 129°, C4–N5–C6 117°, C4–N5–C7 118°, C6–N5–C7 61°, N5–C6–C7 60°, N5–C7–C6 59°, N5–C7–C8 118°, C6–C7–C8 123°, C7–C8–C9 115°, C7–C8–C11 113°, C9–C8–C11 89°, C8–C9–C10 89°, C9–C10–C11 89°, C8–C11–C10 89°, C1–C12–C4 112°

atom	x (Å)	y (Å)	z (Å)
C1	1.523	0.439	-3.613
C2	0.358	1.145	-3.658
S3	-0.443	1.143	-2.136
C4	0.799	0.175	-1.425
N5	0.741	-0.115	-0.056
C6	1.195	-1.442	0.359
C7	-0.248	-1.102	0.394
C8	-0.998	-0.809	1.659
C9	-0.264	0.123	2.655
C10	-1.104	1.308	2.131
C11	-2.074	0.295	1.480
C12	1.781	-0.123	-2.328
H13	2.175	0.318	-4.463
H14	-0.079	1.659	-4.496
H15	1.767	-1.454	1.277
H16	1.529	-2.115	-0.420
H17	-0.843	-1.539	-0.402
H18	-1.358	-1.752	2.070
H19	0.815	0.207	2.547
H20	-0.504	-0.132	3.686
H21	-0.555	1.878	1.385
H22	-1.522	1.986	2.871
H23	-2.398	0.498	0.460
H24	-2.950	0.109	2.098
H25	2.656	-0.702	-2.078